Calculated enthalpies of isomers (isolated molecules, 298.15 K)

C15H26N2O3S (±0.3 kcal/mol):

{"isomer": "O=S(=O)(N[C@@H]1C[C@@H]2C[C@@H]2O1)[C@H]1CCCN[C@@H]2CCCC[C@H]21", "enthalpy_above_the_lowest_of_these_kcal_per_mol": 3.3}
{"isomer": "O=S(=O)(N[C@@H]1C[C@@H]2C[C@@H]2O1)[C@H]1CCCN[C@H]2CCCC[C@H]21", "enthalpy_above_the_lowest_of_these_kcal_per_mol": 2.9}
{"isomer": "O=S(=O)(N[C@@H]1C[C@@H]2C[C@@H]2O1)[C@@H]1CCCN[C@@H]2CCCC[C@@H]12", "enthalpy_above_the_lowest_of_these_kcal_per_mol": 0.0}

C12H13NO2 (±0.7 kcal/mol):

{"isomer": "CC#C[C@@H](Cc1ccc(OC)cc1)N=O", "enthalpy_above_the_lowest_of_these_kcal_per_mol": 93.8}
{"isomer": "C#CCC(=N)OCc1ccc(OC)cc1", "enthalpy_above_the_lowest_of_these_kcal_per_mol": 51.4}
{"isomer": "CC#CCOC(=N)COc1ccccc1", "enthalpy_above_the_lowest_of_these_kcal_per_mol": 50.4}
{"isomer": "CC#CCN(C=O)COc1ccccc1", "enthalpy_above_the_lowest_of_these_kcal_per_mol": 38.5}
{"isomer": "N#Cc1ccc(C[C@@H](CO)[C@H]2CO2)cc1", "enthalpy_above_the_lowest_of_these_kcal_per_mol": 28.2}
{"isomer": "CC(=O)C[C@@H](CO)c1ccc(C#N)cc1", "enthalpy_above_the_lowest_of_these_kcal_per_mol": 0.0}

C7H10O2S2 (±0.2 kcal/mol):

{"isomer": "C=C[C@@H](S/C=C/S)C(=O)OC", "enthalpy_above_the_lowest_of_these_kcal_per_mol": 1.6}
{"isomer": "C=C[C@@H](S/C=C\\S)C(=O)OC", "enthalpy_above_the_lowest_of_these_kcal_per_mol": 0.0}